Reaction thermochemistry (computed, gas phase, 298.15 K, from a machine-learned potential, ±3 kJ/mol)

reaction,type,heat of reaction (kJ/mol)
O=C(O)C1CCC([N+](=O)[O-])CC1 + ClCl (chlorine) ⇌ O=C(O)C1CCC([N+](=O)[O-])C(Cl)C1 + Cl (hydrogen chloride),chlorination of a saturated carbon,-122
O=C(O)C1CCC([N+](=O)[O-])CC1 ⇌ O=[N+]([O-])C1CCCCC1 (nitrocyclohexane) + O=C=O (carbon dioxide),loss of carbon dioxide,-25
O=C(O)C1CCC([N+](=O)[O-])CC1 + CN (methylamine) ⇌ CNC(=O)C1CCC([N+](=O)[O-])CC1 + O (water),condensation of the acid with methylamine,-29
O=C(O)C1CCC([N+](=O)[O-])CC1 + 3 [H][H] (hydrogen) ⇌ NC1CCC(C(=O)O)CC1 + 2 O (water),reduction of the nitro group with hydrogen,-432
C#CCC=NCC + ClCl (chlorine) ⇌ C#CCC=NCCCl + Cl (hydrogen chloride),chlorination of a saturated carbon,-120
C#CCC=NCC + C (methane) ⇌ C#C (acetylene) + CCC=NCC,exchange of groups with methane,24
C#CCC=NCC + [H][H] (hydrogen) ⇌ C#CCCNCC,hydrogenation of the C=N bond,-90
CC(C)(O)CCc1ccccc1 + ClCl (chlorine) ⇌ CC(C)(O)CCc1ccc(Cl)cc1 + Cl (hydrogen chloride),chlorination of the aromatic ring,-124
CC(C)(O)CCc1ccccc1 + C (methane) ⇌ CC (ethane) + CC(O)CCc1ccccc1,exchange of groups with methane,24
CC(C)(O)CCc1ccccc1 + ClCl (chlorine) ⇌ CC(C)(O)C(Cl)Cc1ccccc1 + Cl (hydrogen chloride),chlorination of a saturated carbon,-133
CC(C)(O)CCc1ccccc1 + ClCl (chlorine) ⇌ CC(O)(CCl)CCc1ccccc1 + Cl (hydrogen chloride),chlorination of a saturated carbon,-123
CCCCC(CC)S(C)(=O)=O + C (methane) ⇌ CCC (propane) + CCC(CC)S(C)(=O)=O,exchange of groups with methane,10
CCCCC(CC)S(C)(=O)=O + ClCl (chlorine) ⇌ CCC(Cl)CC(CC)S(C)(=O)=O + Cl (hydrogen chloride),chlorination of a saturated carbon,-139
CCCCC(CC)S(C)(=O)=O + C (methane) ⇌ CCCCC (pentane) + CCCS(C)(=O)=O,exchange of groups with methane,12
CCCCC(CC)S(C)(=O)=O + ClCl (chlorine) ⇌ CCCCC(C(C)Cl)S(C)(=O)=O + Cl (hydrogen chloride),chlorination of a saturated carbon,-124
CC(=O)CC=Cc1cccc(C2CC2)c1 + CO (methanol) ⇌ COC(C)(O)CC=Cc1cccc(C2CC2)c1,addition of methanol to the carbonyl group,-49
CC(=O)CC=Cc1cccc(C2CC2)c1 + Br (hydrogen bromide) ⇌ CC(=O)CCC(Br)c1cccc(C2CC2)c1,addition of hydrogen bromide to the C=C bond,-73
CC(=O)CC=Cc1cccc(C2CC2)c1 + ClCl (chlorine) ⇌ CC(=O)CC=Cc1cc(C2CC2)ccc1Cl + Cl (hydrogen chloride),chlorination of the aromatic ring,-123
CC(=O)CC=Cc1cccc(C2CC2)c1 + O (water) ⇌ CC(=O)CC(O)Cc1cccc(C2CC2)c1,addition of water to the C=C bond,-52
[O-][O+]=COc1ccccc1 + O[N+](=O)[O-] (nitric acid) ⇌ O=[N+]([O-])c1cccc(OC=[O+][O-])c1 + O (water),nitration of the aromatic ring with nitric acid,-122
[O-][O+]=COc1ccccc1 + O[N+](=O)[O-] (nitric acid) ⇌ O=[N+]([O-])c1ccccc1OC=[O+][O-] + O (water),nitration of the aromatic ring with nitric acid,-117
[O-][O+]=COc1ccccc1 + ClCl (chlorine) ⇌ [O-][O+]=COc1cccc(Cl)c1 + Cl (hydrogen chloride),chlorination of the aromatic ring,-119
COCC=CC(=O)CC(=O)O + Cl (hydrogen chloride) ⇌ COCC(Cl)CC(=O)CC(=O)O,addition of hydrogen chloride to the C=C bond,-56
COCC=CC(=O)CC(=O)O + Br (hydrogen bromide) ⇌ COCC(Br)CC(=O)CC(=O)O,addition of hydrogen bromide to the C=C bond,-72
COCC=CC(=O)CC(=O)O + [H][H] (hydrogen) ⇌ COCCCC(=O)CC(=O)O,hydrogenation of the C=C bond,-122
COCC=CC(=O)CC(=O)O + [H][H] (hydrogen) ⇌ COCC=CC(O)CC(=O)O,hydrogenation of the C=O bond,-62